Effects of one substituent (computed, gas phase, 298.15 K, machine-learned potential, ±0.5 kcal/mol)

**Bond dissociation enthalpy**

substituent	molecule	product	bond dissociation enthalpy (kcal/mol)
acetoxy	CC(=O)OCC(=O)Nc1cccc(C(F)(F)F)c1	CC(=O)OCC(=O)[N]c1cccc(C(F)(F)F)c1 + [H]	97.3
methyl	CCC(=O)Nc1cccc(C(F)(F)F)c1	CCC(=O)[N]c1cccc(C(F)(F)F)c1 + [H]	97.4
H	CC(=O)Nc1cccc(C(F)(F)F)c1	CC(=O)[N]c1cccc(C(F)(F)F)c1 + [H]	97.6
ethyl	CCCC(=O)Nc1cccc(C(F)(F)F)c1	CCCC(=O)[N]c1cccc(C(F)(F)F)c1 + [H]	97.6
isopropyl	CC(C)CC(=O)Nc1cccc(C(F)(F)F)c1	CC(C)CC(=O)[N]c1cccc(C(F)(F)F)c1 + [H]	97.8
hydroxy	O=C(CO)Nc1cccc(C(F)(F)F)c1	O=C(CO)[N]c1cccc(C(F)(F)F)c1 + [H]	98.0
tert-butyl	CC(C)(C)CC(=O)Nc1cccc(C(F)(F)F)c1	CC(C)(C)CC(=O)[N]c1cccc(C(F)(F)F)c1 + [H]	98.1
trifluoromethyl	O=C(CC(F)(F)F)Nc1cccc(C(F)(F)F)c1	O=C(CC(F)(F)F)[N]c1cccc(C(F)(F)F)c1 + [H]	98.4
vinyl	C=CCC(=O)Nc1cccc(C(F)(F)F)c1	C=CCC(=O)[N]c1cccc(C(F)(F)F)c1 + [H]	98.7
cyclopropyl	O=C(CC1CC1)Nc1cccc(C(F)(F)F)c1	O=C(CC1CC1)[N]c1cccc(C(F)(F)F)c1 + [H]	98.7
bromo	O=C(CBr)Nc1cccc(C(F)(F)F)c1	O=C(CBr)[N]c1cccc(C(F)(F)F)c1 + [H]	98.8
methylsulfonyl	CS(=O)(=O)CC(=O)Nc1cccc(C(F)(F)F)c1	CS(=O)(=O)CC(=O)[N]c1cccc(C(F)(F)F)c1 + [H]	98.8
mercapto	O=C(CS)Nc1cccc(C(F)(F)F)c1	O=C(CS)[N]c1cccc(C(F)(F)F)c1 + [H]	98.9
cyano	N#CCC(=O)Nc1cccc(C(F)(F)F)c1	N#CCC(=O)[N]c1cccc(C(F)(F)F)c1 + [H]	99.1
nitro	O=C(C[N+](=O)[O-])Nc1cccc(C(F)(F)F)c1	O=C(C[N+](=O)[O-])[N]c1cccc(C(F)(F)F)c1 + [H]	99.4
chloro	O=C(CCl)Nc1cccc(C(F)(F)F)c1	O=C(CCl)[N]c1cccc(C(F)(F)F)c1 + [H]	99.7
ethynyl	C#CCC(=O)Nc1cccc(C(F)(F)F)c1	C#CCC(=O)[N]c1cccc(C(F)(F)F)c1 + [H]	99.9
carbamoyl	NC(=O)CC(=O)Nc1cccc(C(F)(F)F)c1	NC(=O)CC(=O)[N]c1cccc(C(F)(F)F)c1 + [H]	100.0
acetamido	CC(=O)NCC(=O)Nc1cccc(C(F)(F)F)c1	CC(=O)NCC(=O)[N]c1cccc(C(F)(F)F)c1 + [H]	100.1
amino	NCC(=O)Nc1cccc(C(F)(F)F)c1	NCC(=O)[N]c1cccc(C(F)(F)F)c1 + [H]	100.1
formyl	O=CCC(=O)Nc1cccc(C(F)(F)F)c1	O=CCC(=O)[N]c1cccc(C(F)(F)F)c1 + [H]	100.2
acetyl	CC(=O)CC(=O)Nc1cccc(C(F)(F)F)c1	CC(=O)CC(=O)[N]c1cccc(C(F)(F)F)c1 + [H]	100.4
hydroxymethyl	O=C(CCO)Nc1cccc(C(F)(F)F)c1	O=C(CCO)[N]c1cccc(C(F)(F)F)c1 + [H]	100.5
aminomethyl	NCCC(=O)Nc1cccc(C(F)(F)F)c1	NCCC(=O)[N]c1cccc(C(F)(F)F)c1 + [H]	100.7
methylthio	CSCC(=O)Nc1cccc(C(F)(F)F)c1	CSCC(=O)[N]c1cccc(C(F)(F)F)c1 + [H]	100.7
carboxy	O=C(O)CC(=O)Nc1cccc(C(F)(F)F)c1	O=C(O)CC(=O)[N]c1cccc(C(F)(F)F)c1 + [H]	101.1
methoxycarbonyl	COC(=O)CC(=O)Nc1cccc(C(F)(F)F)c1	COC(=O)CC(=O)[N]c1cccc(C(F)(F)F)c1 + [H]	101.2
fluoro	O=C(CF)Nc1cccc(C(F)(F)F)c1	O=C(CF)[N]c1cccc(C(F)(F)F)c1 + [H]	101.5
methoxy	COCC(=O)Nc1cccc(C(F)(F)F)c1	COCC(=O)[N]c1cccc(C(F)(F)F)c1 + [H]	101.5
dimethylamino	CN(C)CC(=O)Nc1cccc(C(F)(F)F)c1	CN(C)CC(=O)[N]c1cccc(C(F)(F)F)c1 + [H]	102.6

substituent	molecule	product	bond dissociation enthalpy (kcal/mol)
H	CNC(=O)CP(C)(C)=O	C[N]C(=O)CP(C)(C)=O + [H]	109.4
methyl	CCNC(=O)CP(C)(C)=O	CC[N]C(=O)CP(C)(C)=O + [H]	109.6
dimethylamino	CN(C)CNC(=O)CP(C)(C)=O	CN(C)C[N]C(=O)CP(C)(C)=O + [H]	109.7
hydroxymethyl	CP(C)(=O)CC(=O)NCCO	CP(C)(=O)CC(=O)[N]CCO + [H]	109.9
vinyl	C=CCNC(=O)CP(C)(C)=O	C=CC[N]C(=O)CP(C)(C)=O + [H]	111.3
mercapto	CP(C)(=O)CC(=O)NCS	CP(C)(=O)CC(=O)[N]CS + [H]	111.4
bromo	CP(C)(=O)CC(=O)NCBr	CP(C)(=O)CC(=O)[N]CBr + [H]	114.6
nitro	CP(C)(=O)CC(=O)NC[N+](=O)[O-]	CP(C)(=O)CC(=O)[N]C[N+](=O)[O-] + [H]	115.0

**Hydrogenation of the C#C bond to C=C with [H][H]**

substituent	molecule	product	reaction enthalpy (kcal/mol)
trifluoromethyl	O=[N+]([O-])CC#CC(F)(F)F	O=[N+]([O-])CC=CC(F)(F)F	-51.4
hydroxymethyl	O=[N+]([O-])CC#CCO	O=[N+]([O-])CC=CCO	-45.2
H	C#CC[N+](=O)[O-]	C=CC[N+](=O)[O-]	-44.9
4-pyridyl	O=[N+]([O-])CC#Cc1ccncc1	O=[N+]([O-])CC=Cc1ccncc1	-44.2
methoxymethyl	COCC#CC[N+](=O)[O-]	COCC=CC[N+](=O)[O-]	-44.2
aminomethyl	NCC#CC[N+](=O)[O-]	NCC=CC[N+](=O)[O-]	-43.8
4-chlorophenyl	O=[N+]([O-])CC#Cc1ccc(Cl)cc1	O=[N+]([O-])CC=Cc1ccc(Cl)cc1	-43.7
2-oxopropyl	CC(=O)CC#CC[N+](=O)[O-]	CC(=O)CC=CC[N+](=O)[O-]	-42.8
cyclobutyl	O=[N+]([O-])CC#CC1CCC1	O=[N+]([O-])CC=CC1CCC1	-42.8
benzyl	O=[N+]([O-])CC#CCc1ccccc1	O=[N+]([O-])CC=CCc1ccccc1	-42.7